Computed conformers of COC(=O)CC(=O)C(=O)C[SiH3] (isolated molecules, atoms numbered as in the SMILES, hydrogens last, ±0.4 kJ/mol)

| conformer | shape | energy above the lowest (kJ/mol) |
| --- | --- | --- |
| 1 | C1-O2-C3-O4 -1°; O2-C3-C5-C6 -168°; C3-C5-C6-O7 -123°; C5-C6-C8-O9 24°; C6-C8-C10-Si11 82° | 0.0 |
| 2 | C1-O2-C3-O4 3°; O2-C3-C5-C6 22°; C3-C5-C6-O7 -124°; C5-C6-C8-O9 15°; C6-C8-C10-Si11 82° | 3.0 |
| 3 | C1-O2-C3-O4 0°; O2-C3-C5-C6 170°; C3-C5-C6-O7 117°; C5-C6-C8-O9 -17°; C6-C8-C10-Si11 90° | 4.3 |
| 4 | C1-O2-C3-O4 2°; O2-C3-C5-C6 24°; C3-C5-C6-O7 -121°; C5-C6-C8-O9 7°; C6-C8-C10-Si11 -88° | 6.9 |